Computed vibrations of O/N=C\c1conc1O, C4H4N2O3 (isolated molecules, harmonic)

Vibrational wavenumbers, cm⁻¹: 78, 178, 188, 249, 320, 416, 443, 464, 568, 585, 602, 708, 733, 865, 875, 914, 918, 946, 958, 1170, 1200, 1244, 1311, 1338, 1395, 1510, 1560, 1662, 1701, 3204, 3310, 3802, 3841
Zero-point energy: 235 kJ/mol
Entropy at 298.15 K (vibrations below 60 cm^-1 counted as 60): 361.4 J/(mol K)
Rotational constants (GHz): 3.203, 1.288, 0.919